**Molecules in contact (calculated, isolated molecules, best geometry found, against the relaxed molecules far apart, ±0.1 kcal/mol)**

pair: interaction energy (kcal/mol); closest contact
C=C[C@@H]1C=CC1 with S: -2.8; C···H 2.71 Å
C=C(C)CN with Clc1ccccc1: -3.4; H···C 2.94 Å
C#C/C=C/C[SiH3] with O: -4.1; H···O 2.36 Å
CC#CC(=O)O with CBr: -4.2; O···H 2.68 Å
C[P@@H]N(C)C with c1ccsc1: -4.3; H···H 2.81 Å
[SiH3]OCC1CC1 with CC=O: -4.6; O···H 2.56 Å
CSCCCl with Fc1ccccc1: -4.7; H···F 2.62 Å
C#CP(C)C with CNC(C)=O: -4.8; H···O 2.11 Å
NC1=C[C@@H]1CCl with ClC(Cl)Cl: -4.9; H···H 2.55 Å
N#CCC#[N+][O-] with CNC: -7.2; H···N 2.72 Å
CN with OCCO: -8.9; N···H 1.90 Å
[C-]#N with C#N: -21.9; N···H 1.78 Å